Enthalpies of isomers of C9H12 (computed, isolated molecules, 298.15 K, ±0.008 eV):

| isomer | enthalpy above the lowest of these (eV) |
| --- | --- |
| C#C/C=C\CC1CCC1 | 0.000 |
| C#C/C=C/CC1CCC1 | 0.020 |